**Conformers (computed, gas phase, atoms numbered as in the SMILES, hydrogens last, ±0.1 kcal/mol)**

**C=CCC[C@H](F)c1cccs1**

{"conformer": "1", "shape": "C1-C2-C3-C4 -120°; C2-C3-C4-C5 63°; C3-C4-C5-F6 -177°; C4-C5-C7-C8 -122°", "relative_energy_kcal_per_mol": 0.00}
{"conformer": "2", "shape": "C1-C2-C3-C4 117°; C2-C3-C4-C5 177°; C3-C4-C5-F6 -176°; C4-C5-C7-C8 -124°", "relative_energy_kcal_per_mol": 0.64}
{"conformer": "3", "shape": "C1-C2-C3-C4 -120°; C2-C3-C4-C5 -179°; C3-C4-C5-F6 -175°; C4-C5-C7-C8 -123°", "relative_energy_kcal_per_mol": 0.65}
{"conformer": "4", "shape": "C1-C2-C3-C4 119°; C2-C3-C4-C5 178°; C3-C4-C5-F6 -60°; C4-C5-C7-C8 -130°", "relative_energy_kcal_per_mol": 0.83}
{"conformer": "5", "shape": "C1-C2-C3-C4 -120°; C2-C3-C4-C5 64°; C3-C4-C5-F6 -175°; C4-C5-C7-C8 54°", "relative_energy_kcal_per_mol": 0.84}

**C=CCC[C@H](O)F**

{"conformer": "1", "shape": "C1-C2-C3-C4 120°; C2-C3-C4-C5 -69°; C3-C4-C5-O6 65°; C4-C5-O6-H16 -47°", "relative_energy_kcal_per_mol": 0.00}
{"conformer": "2", "shape": "C1-C2-C3-C4 -117°; C2-C3-C4-C5 66°; C3-C4-C5-O6 179°; C4-C5-O6-H16 174°", "relative_energy_kcal_per_mol": 0.40}
{"conformer": "3", "shape": "C1-C2-C3-C4 119°; C2-C3-C4-C5 178°; C3-C4-C5-O6 -66°; C4-C5-O6-H16 174°", "relative_energy_kcal_per_mol": 0.71}
{"conformer": "4", "shape": "C1-C2-C3-C4 1°; C2-C3-C4-C5 179°; C3-C4-C5-O6 57°; C4-C5-O6-H16 175°", "relative_energy_kcal_per_mol": 1.02}
{"conformer": "5", "shape": "C1-C2-C3-C4 -9°; C2-C3-C4-C5 -82°; C3-C4-C5-O6 63°; C4-C5-O6-H16 -39°", "relative_energy_kcal_per_mol": 1.59}

**CC#C[C@H](F)CCc1ccccc1**

{"conformer": "1", "shape": "C3-C4-C6-C7 179°; C4-C6-C7-C8 61°; C6-C7-C8-C9 -101°", "relative_energy_kcal_per_mol": 0.00}
{"conformer": "2", "shape": "C3-C4-C6-C7 -61°; C4-C6-C7-C8 -60°; C6-C7-C8-C9 -75°", "relative_energy_kcal_per_mol": 0.14}
{"conformer": "3", "shape": "C3-C4-C6-C7 59°; C4-C6-C7-C8 -180°; C6-C7-C8-C9 -95°", "relative_energy_kcal_per_mol": 0.56}
{"conformer": "4", "shape": "C3-C4-C6-C7 61°; C4-C6-C7-C8 179°; C6-C7-C8-C9 93°", "relative_energy_kcal_per_mol": 0.58}
{"conformer": "5", "shape": "C3-C4-C6-C7 -179°; C4-C6-C7-C8 179°; C6-C7-C8-C9 -91°", "relative_energy_kcal_per_mol": 0.74}

**CC#C[C@H](F)COC(F)(F)F**

{"conformer": "1", "shape": "C3-C4-C6-O7 -172°; C4-C6-O7-C8 -174°; C6-O7-C8-F9 -179°", "relative_energy_kcal_per_mol": 0.00}
{"conformer": "2", "shape": "C3-C4-C6-O7 -176°; C4-C6-O7-C8 102°; C6-O7-C8-F9 64°", "relative_energy_kcal_per_mol": 0.40}
{"conformer": "3", "shape": "C3-C4-C6-O7 56°; C4-C6-O7-C8 -180°; C6-O7-C8-F9 -180°", "relative_energy_kcal_per_mol": 1.16}
{"conformer": "4", "shape": "C3-C4-C6-O7 -60°; C4-C6-O7-C8 -101°; C6-O7-C8-F9 56°", "relative_energy_kcal_per_mol": 1.21}
{"conformer": "5", "shape": "C3-C4-C6-O7 -160°; C4-C6-O7-C8 -75°; C6-O7-C8-F9 -160°", "relative_energy_kcal_per_mol": 1.98}

**CC#C[C@H](F)Cc1ccc(C#N)cc1**

{"conformer": "1", "shape": "C3-C4-C6-C7 54°; C4-C6-C7-C8 -100°", "relative_energy_kcal_per_mol": 0.00}
{"conformer": "2", "shape": "C3-C4-C6-C7 -65°; C4-C6-C7-C8 -87°", "relative_energy_kcal_per_mol": 0.08}
{"conformer": "3", "shape": "C3-C4-C6-C7 -176°; C4-C6-C7-C8 -83°", "relative_energy_kcal_per_mol": 0.29}

**CC#C[C@H](F)Cc1ccc(Cl)cc1**

{"conformer": "1", "shape": "C3-C4-C6-C7 -67°; C4-C6-C7-C8 -86°", "relative_energy_kcal_per_mol": 0.00}
{"conformer": "2", "shape": "C3-C4-C6-C7 -66°; C4-C6-C7-C8 -87°", "relative_energy_kcal_per_mol": 0.00}
{"conformer": "3", "shape": "C3-C4-C6-C7 54°; C4-C6-C7-C8 -101°", "relative_energy_kcal_per_mol": 0.17}
{"conformer": "4", "shape": "C3-C4-C6-C7 -176°; C4-C6-C7-C8 -82°", "relative_energy_kcal_per_mol": 0.29}